# Reaction energies, calculated (gas phase, 298.15 K, ±4 kJ/mol)

reaction	heat of reaction (kJ/mol)
Cc1nc(Cl)c2cc(C(F)(F)F)ccc2n1 + chlorine (ClCl) → FC(F)(F)c1ccc2nc(CCl)nc(Cl)c2c1 + hydrogen chloride (Cl)	-102.0
Cc1nc(Cl)c2cc(C(F)(F)F)ccc2n1 + chlorine (ClCl) → Cc1nc(Cl)c2cc(C(F)(F)F)cc(Cl)c2n1 + hydrogen chloride (Cl)	-109.4
COC(CCC(C)=O)=NCCC(=O)O + methane (C) → CCCN=C(CCC(C)=O)OC + formic acid (O=CO)	50.2
COC(CCC(C)=O)=NCCC(=O)O + hydrogen ([H][H]) → COC(CCC(C)=O)NCCC(=O)O	-46.1